Conformers, calculated (isolated molecules, atoms numbered as in the SMILES, hydrogens last, from a machine-learned potential, ±0.1 kcal/mol)

**CN(CS(C)(=O)=O)c1nccc2c(OC(F)(F)F)cccc12**

| conformer | shape | relative energy (kcal/mol) |
| --- | --- | --- |
| 1 | C1-N2-C3-S4 90°; N2-C3-S4-C5 64°; C1-N2-C8-N9 114°; C12-C13-O14-C15 104°; C13-O14-C15-F16 66° | 0.00 |
| 2 | C1-N2-C3-S4 90°; N2-C3-S4-C5 64°; C1-N2-C8-N9 116°; C12-C13-O14-C15 175°; C13-O14-C15-F16 63° | 0.20 |
| 3 | C1-N2-C3-S4 94°; N2-C3-S4-C5 65°; C1-N2-C8-N9 123°; C12-C13-O14-C15 177°; C13-O14-C15-F16 -179° | 0.20 |
| 4 | C1-N2-C3-S4 73°; N2-C3-S4-C5 67°; C1-N2-C8-N9 -152°; C12-C13-O14-C15 -173°; C13-O14-C15-F16 177° | 1.00 |
| 5 | C1-N2-C3-S4 -146°; N2-C3-S4-C5 63°; C1-N2-C8-N9 -102°; C12-C13-O14-C15 178°; C13-O14-C15-F16 -179° | 2.54 |

**CN(CS(N)(=O)=O)c1ccc(CCO)c(C#N)c1**

| conformer | shape | relative energy (kcal/mol) |
| --- | --- | --- |
| 1 | C1-N2-C3-S4 103°; N2-C3-S4-N5 -55°; C3-S4-N5-H24 -123°; C1-N2-C8-C9 -177°; C10-C11-C12-C13 -97° | 0.00 |
| 2 | C1-N2-C3-S4 95°; N2-C3-S4-N5 -177°; C3-S4-N5-H24 -117°; C1-N2-C8-C9 6°; C10-C11-C12-C13 94° | 0.53 |
| 3 | C1-N2-C3-S4 103°; N2-C3-S4-N5 -56°; C3-S4-N5-H24 -122°; C1-N2-C8-C9 2°; C10-C11-C12-C13 97° | 0.58 |
| 4 | C1-N2-C3-S4 76°; N2-C3-S4-N5 64°; C3-S4-N5-H24 70°; C1-N2-C8-C9 -4°; C10-C11-C12-C13 -97° | 0.67 |
| 5 | C1-N2-C3-S4 76°; N2-C3-S4-N5 65°; C3-S4-N5-H24 -112°; C1-N2-C8-C9 176°; C10-C11-C12-C13 -97° | 1.13 |

**CN(CS(N)(=O)=O)c1ccccn1**

| conformer | shape | relative energy (kcal/mol) |
| --- | --- | --- |
| 1 | C1-N2-C3-S4 -82°; N2-C3-S4-N5 -57°; C3-S4-N5-H19 74°; C1-N2-C8-C9 -4° | 0.00 |
| 2 | C1-N2-C3-S4 86°; N2-C3-S4-N5 56°; C3-S4-N5-H19 52°; C1-N2-C8-C9 3° | 0.01 |
| 3 | C1-N2-C3-S4 73°; N2-C3-S4-N5 -77°; C3-S4-N5-H19 123°; C1-N2-C8-C9 5° | 2.98 |
| 4 | C1-N2-C3-S4 97°; N2-C3-S4-N5 -176°; C3-S4-N5-H19 -119°; C1-N2-C8-C9 -175° | 3.60 |